Computed geometry (isolated molecules, Å, at the energy minimum)

O=C(O)OCCc1ncnnc1Nc1cccc(C(F)F)c1F, C13H11F3N4O3

34
C13H11F3N4O3
C -2.337 2.623 -1.615
H 1.029 -0.376 -0.561
C -0.971 2.751 -1.379
C -0.269 4.071 -1.302
O 2.683 0.873 1.444
N 0.481 -3.924 0.808
F 0.146 4.292 -0.015
F 1.095 1.726 -0.934
H 0.611 4.139 -1.937
C 2.023 -1.565 2.255
H 2.505 -1.412 0.164
N -1.658 -3.733 -0.207
O 1.095 -0.470 2.325
C -0.786 0.329 -1.095
H 2.799 -2.988 0.884
C 0.772 -2.704 0.417
H -2.931 3.504 -1.800
C -0.235 1.608 -1.154
F -1.108 5.080 -1.624
C -0.194 -1.970 -0.329
N 0.099 -0.699 -0.764
H 1.630 -2.302 2.949
O 0.620 1.611 1.991
C 2.100 -2.153 0.852
C -2.155 0.216 -1.346
C -0.738 -4.386 0.470
N -1.375 -2.494 -0.625
H 0.967 2.427 1.609
H -2.612 -0.758 -1.329
C -2.908 1.358 -1.605
C 1.577 0.692 1.883
H 3.005 -1.228 2.577
H -3.965 1.249 -1.793
H -0.993 -5.386 0.785

Rotational constants (GHz): 0.446, 0.188, 0.143

O=C(O)OCc1noc(Br)n1, C4H3BrN2O4

14
C4H3BrN2O4
O 0.746 -2.572 1.904
C -0.467 0.682 -0.354
C -0.232 2.693 -0.711
H -0.163 -1.104 -1.442
H 1.675 -2.779 2.048
O 0.090 2.512 0.566
C -0.778 -0.753 -0.616
N -0.076 1.133 0.802
Br -0.133 4.411 -1.370
O -0.581 -1.553 0.539
N -0.585 1.628 -1.349
O 1.634 -1.577 0.084
C 0.697 -1.866 0.775
H -1.828 -0.855 -0.875

Rotational constants (GHz): 3.290, 0.290, 0.283

O=C(O)ON(/C=N\O)c1ccncc1, C7H7N3O4

21
C7H7N3O4
C 2.695 -0.576 -1.206
H 2.023 -0.056 0.765
O -0.385 2.418 1.043
C 1.733 -0.299 -0.244
C -1.806 -0.847 0.249
N -0.648 -0.066 0.268
H 0.926 -1.188 -3.844
H 3.742 -0.539 -0.935
O -2.827 0.513 1.678
H 0.132 2.602 3.300
C 1.139 -0.940 -2.813
C -0.206 1.541 1.825
N 2.430 -0.900 -2.473
H -0.927 -0.680 -2.303
H -3.703 0.537 2.069
O 0.088 1.657 3.121
C 0.092 -0.673 -1.944
H -1.801 -1.704 -0.409
O -0.213 0.200 1.574
C 0.396 -0.357 -0.621
N -2.884 -0.643 0.901

Rotational constants (GHz): 1.242, 0.494, 0.388

O=C(O)O/N=C/c1cc(Br)nc(S(=O)(=O)CF)c1, C8H6BrFN2O5S

24
C8H6BrFN2O5S
H 5.148 1.631 0.897
C -1.835 -0.123 0.491
C -0.182 -0.674 -1.301
H 0.457 0.465 1.838
H 4.495 0.850 -0.594
H -0.977 -0.940 -1.980
H -6.906 -0.580 -0.202
O 2.796 1.037 2.489
H -2.008 0.223 1.505
S 3.286 0.310 1.359
O -6.149 -0.376 0.357
C 4.257 1.392 0.318
O 4.070 -0.873 1.519
N -2.798 -0.437 -0.285
Br 1.561 -1.309 -3.440
N 2.177 -0.451 -0.909
O -4.008 -0.260 0.395
C -5.067 -0.563 -0.404
O -5.041 -0.918 -1.538
C 0.603 0.100 0.831
C -0.461 -0.239 -0.007
F 3.551 2.524 0.029
C 1.880 -0.042 0.322
C 1.152 -0.748 -1.689

Rotational constants (GHz): 0.355, 0.146, 0.110

O=C(O)O/N=C\c1cc(Br)nc(S(=O)(=O)CF)c1, C8H6BrFN2O5S

24
C8H6BrFN2O5S
C -1.081 -0.111 0.137
S -2.246 -0.141 2.617
N 0.331 -0.341 2.072
C -0.862 -0.197 1.495
C -1.755 1.154 3.749
H 1.083 -0.101 -4.955
C 1.365 -0.420 1.259
H -0.812 0.856 4.203
O 2.032 -0.195 -5.150
O 1.849 -0.322 -2.871
C 1.288 -0.373 -0.136
C 2.665 -0.341 -4.002
O -3.377 0.286 1.853
N 0.503 -0.151 -3.180
F -1.608 2.332 3.075
C -0.257 -0.114 -2.151
H 2.184 -0.454 -0.725
C 0.030 -0.210 -0.714
Br 3.058 -0.610 2.055
O 3.830 -0.481 -3.847
H -2.558 1.225 4.481
H -1.299 0.019 -2.419
O -2.279 -1.339 3.393
H -2.084 0.033 -0.238

Rotational constants (GHz): 0.390, 0.162, 0.123

O=C(O)O/N=C\c1ccccc1F, C8H6FNO3

19
C8H6FNO3
O 0.851 -3.074 -2.897
C -0.659 -0.617 0.593
H 1.309 1.853 -0.871
C -1.477 -0.733 1.707
H 2.180 -0.435 -3.307
C -1.026 1.554 2.313
N 1.294 0.125 -1.786
O 0.775 -1.176 -1.759
H -1.146 2.413 2.956
H -2.300 0.249 3.432
F 0.391 2.825 0.967
O 2.064 -1.344 -3.637
C 1.231 -1.952 -2.813
C -0.217 1.650 1.200
C -0.002 0.592 0.311
C 0.890 0.858 -0.816
H -1.971 -1.672 1.905
H -0.525 -1.460 -0.061
C -1.662 0.346 2.566

Rotational constants (GHz): 1.802, 0.416, 0.338